## Bonds broken and formed (calculated, isolated molecules, 298.15 K, bond dissociation enthalpies in kJ/mol, ±2 kJ/mol)

COCN=CCSC + hydrogen bromide, Br → CSCBr + C=NCOC: ΔH 46.4 kJ/mol
  broken: C-C in COCN=CCSC 353.2, Br-H in hydrogen bromide, Br 364.7
  formed: C-Br in CSCBr 262.0, C-H in C=NCOC 409.5

COCN=CCc1ccccc1 + water, O → benzyl alcohol, OCc1ccccc1 + C=NCOC: ΔH 77.3 kJ/mol
  broken: C-C in COCN=CCc1ccccc1 330.6, O-H in water, O 496.4
  formed: C-O in benzyl alcohol, OCc1ccccc1 340.2, C-H in C=NCOC 409.5

CS(=O)(=O)CC=NCBr + chlorine, ClCl → hydrogen chloride, Cl + O=S(=O)(CCl)CC=NCBr: ΔH -94.5 kJ/mol
  broken: H-C in CS(=O)(=O)CC=NCBr 438.1, Cl-Cl in chlorine, ClCl 242.0
  formed: H-Cl in hydrogen chloride, Cl 431.1, C-Cl in O=S(=O)(CCl)CC=NCBr 343.5

CS(=O)(=O)CC=NCC#N + hydrogen fluoride, F → CS(=O)(=O)CC=NCF + hydrogen cyanide, C#N: ΔH 46.1 kJ/mol
  broken: C-C in CS(=O)(=O)CC=NCC#N 435.5, F-H in hydrogen fluoride, F 570.3
  formed: C-F in CS(=O)(=O)CC=NCF 431.4, C-H in hydrogen cyanide, C#N 528.3

CS(=O)(=O)CC=NCCN + chlorine, ClCl → NCl + CS(=O)(=O)CC=NCCCl: ΔH -6.2 kJ/mol
  broken: N-C in CS(=O)(=O)CC=NCCN 368.9, Cl-Cl in chlorine, ClCl 242.0
  formed: N-Cl in NCl 256.4, C-Cl in CS(=O)(=O)CC=NCCCl 360.7

CS(=O)(=O)CC=NCCO + methane, C → dimethyl sulfone, CS(C)(=O)=O + CC=NCCO: ΔH 14.3 kJ/mol
  broken: S-C in CS(=O)(=O)CC=NCCO 259.3, C-H in methane, C 438.0
  formed: S-C in dimethyl sulfone, CS(C)(=O)=O 302.3, C-H in CC=NCCO 380.7

CS(=O)(=O)CC=NCCc1ccccc1 + hydrogen fluoride, F → FC=NCCc1ccccc1 + dimethyl sulfone, CS(C)(=O)=O: ΔH 35.6 kJ/mol
  broken: C-C in CS(=O)(=O)CC=NCCc1ccccc1 400.7, F-H in hydrogen fluoride, F 570.3
  formed: C-F in FC=NCCc1ccccc1 497.7, C-H in dimethyl sulfone, CS(C)(=O)=O 437.7

CS(=O)(=O)CC=NCF + ammonia, N → NCF + CS(=O)(=O)CC=N: ΔH 7.7 kJ/mol
  broken: C-N in CS(=O)(=O)CC=NCF 342.8, N-H in ammonia, N 448.6
  formed: C-N in NCF 401.0, N-H in CS(=O)(=O)CC=N 382.7